Conformers of F[C@H]1c2nnncc2C[C@H]1Oc1ccc2ccncc2c1, computed (gas phase, atoms numbered as in the SMILES, hydrogens last, machine-learned potential, ±0.1 kcal/mol):

{"conformer": "1", "shape": "C9-C10-O11-C12 -171°; C10-O11-C12-C13 -173°", "relative_energy_kcal_per_mol": 0.00}
{"conformer": "2", "shape": "C9-C10-O11-C12 -73°; C10-O11-C12-C13 175°", "relative_energy_kcal_per_mol": 0.44}
{"conformer": "3", "shape": "C9-C10-O11-C12 -78°; C10-O11-C12-C13 180°", "relative_energy_kcal_per_mol": 1.11}
{"conformer": "4", "shape": "C9-C10-O11-C12 -157°; C10-O11-C12-C13 170°", "relative_energy_kcal_per_mol": 1.27}
{"conformer": "5", "shape": "C9-C10-O11-C12 -174°; C10-O11-C12-C13 13°", "relative_energy_kcal_per_mol": 1.68}